Computed conformers (gas phase, atoms numbered as in the SMILES, hydrogens last, ±0.4 kJ/mol)

CC(=O)CSCc1ccc(C(F)(F)F)cc1

conformer,shape,ΔE (kJ/mol)
1,C1-C2-C4-S5 85°; C2-C4-S5-C6 70°; C4-S5-C6-C7 64°; S5-C6-C7-C8 71°; C9-C10-C11-F12 29°,0.0
2,C1-C2-C4-S5 63°; C2-C4-S5-C6 58°; C4-S5-C6-C7 -86°; S5-C6-C7-C8 117°; C9-C10-C11-F12 146°,7.6
3,C1-C2-C4-S5 -167°; C2-C4-S5-C6 -64°; C4-S5-C6-C7 -47°; S5-C6-C7-C8 -68°; C9-C10-C11-F12 87°,7.6
4,C1-C2-C4-S5 -173°; C2-C4-S5-C6 -63°; C4-S5-C6-C7 -48°; S5-C6-C7-C8 -68°; C9-C10-C11-F12 30°,7.7
5,C1-C2-C4-S5 83°; C2-C4-S5-C6 69°; C4-S5-C6-C7 -176°; S5-C6-C7-C8 90°; C9-C10-C11-F12 78°,9.3

C[C@@H](c1cccnc1)[C@@H]1CCC[C@@](Cl)(C=O)C1

conformer,shape,ΔE (kJ/mol)
1,C1-C2-C3-C4 62°; C1-C2-C9-C10 178°; C12-C13-C15-O16 128°; C2 on C9 equatorial; Cl14 on C13 equatorial; C15 on C13 axial,0.0
2,C1-C2-C3-C4 63°; C1-C2-C9-C10 179°; C12-C13-C15-O16 -1°; C2 on C9 equatorial; Cl14 on C13 equatorial; C15 on C13 axial,2.2
3,C1-C2-C3-C4 -115°; C1-C2-C9-C10 179°; C12-C13-C15-O16 127°; C2 on C9 equatorial; Cl14 on C13 equatorial; C15 on C13 axial,2.4
4,C1-C2-C3-C4 45°; C1-C2-C9-C10 -65°; C12-C13-C15-O16 128°; C2 on C9 equatorial; Cl14 on C13 equatorial; C15 on C13 axial,3.2
5,C1-C2-C3-C4 30°; C1-C2-C9-C10 63°; C12-C13-C15-O16 -2°; C2 on C9 equatorial; Cl14 on C13 equatorial; C15 on C13 axial,5.0

C[C@@H](c1cccnc1)[C@@H]1CCC[C@](Cl)(C=O)C1

conformer,shape,ΔE (kJ/mol)
1,C1-C2-C3-C4 62°; C1-C2-C9-C10 177°; C12-C13-C15-O16 -113°; C2 on C9 equatorial; Cl14 on C13 axial; C15 on C13 equatorial,0.0
2,C1-C2-C3-C4 -116°; C1-C2-C9-C10 177°; C12-C13-C15-O16 -12°; C2 on C9 equatorial; Cl14 on C13 axial; C15 on C13 equatorial,2.6
3,C1-C2-C3-C4 44°; C1-C2-C9-C10 -68°; C12-C13-C15-O16 -116°; C2 on C9 equatorial; Cl14 on C13 axial; C15 on C13 equatorial,3.3
4,C1-C2-C3-C4 -134°; C1-C2-C9-C10 -64°; C12-C13-C15-O16 -11°; C2 on C9 equatorial; Cl14 on C13 axial; C15 on C13 equatorial,3.9
5,C1-C2-C3-C4 30°; C1-C2-C9-C10 64°; C12-C13-C15-O16 -16°; C2 on C9 equatorial; Cl14 on C13 axial; C15 on C13 equatorial,5.0

C[C@@H](c1cccnc1)[C@H]1CCC[C@@](Cl)(C=O)C1

conformer,shape,ΔE (kJ/mol)
1,C1-C2-C3-C4 64°; C1-C2-C9-C10 56°; C12-C13-C15-O16 12°; C2 on C9 equatorial; Cl14 on C13 axial; C15 on C13 equatorial,0.0
2,C1-C2-C3-C4 45°; C1-C2-C9-C10 170°; C12-C13-C15-O16 116°; C2 on C9 equatorial; Cl14 on C13 axial; C15 on C13 equatorial,1.3
3,C1-C2-C3-C4 64°; C1-C2-C9-C10 55°; C12-C13-C15-O16 108°; C2 on C9 equatorial; Cl14 on C13 axial; C15 on C13 equatorial,1.4
4,C1-C2-C3-C4 43°; C1-C2-C9-C10 169°; C12-C13-C15-O16 12°; C2 on C9 equatorial; Cl14 on C13 axial; C15 on C13 equatorial,2.9
5,C1-C2-C3-C4 32°; C1-C2-C9-C10 -60°; C12-C13-C15-O16 113°; C2 on C9 equatorial; Cl14 on C13 axial; C15 on C13 equatorial,5.1

C[C@@H](c1cccnc1)[C@H]1CCC[C@](Cl)(C=O)C1

conformer,shape,ΔE (kJ/mol)
1,C1-C2-C3-C4 62°; C1-C2-C9-C10 56°; C12-C13-C15-O16 1°; C2 on C9 equatorial; Cl14 on C13 equatorial; C15 on C13 axial,0.0
2,C1-C2-C3-C4 44°; C1-C2-C9-C10 170°; C12-C13-C15-O16 -129°; C2 on C9 equatorial; Cl14 on C13 equatorial; C15 on C13 axial,0.9
3,C1-C2-C3-C4 -111°; C1-C2-C9-C10 58°; C12-C13-C15-O16 -125°; C2 on C9 equatorial; Cl14 on C13 equatorial; C15 on C13 axial,2.7
4,C1-C2-C3-C4 -157°; C1-C2-C9-C10 -61°; C12-C13-C15-O16 -129°; C2 on C9 equatorial; Cl14 on C13 equatorial; C15 on C13 axial,3.7
5,C1-C2-C3-C4 108°; C1-C2-C9-C10 -41°; C12-C13-C15-O16 1°; C2 on C9 equatorial; Cl14 on C13 equatorial; C15 on C13 axial,13.4

C#C[C@@H]1C[C@@H](N(C)C)CO1

conformer,shape,ΔE (kJ/mol)
1,C4-C5-N6-C7 -59°,0.0
2,C4-C5-N6-C7 58°,2.3
3,C4-C5-N6-C7 68°,3.5
4,C4-C5-N6-C7 -76°,8.0